# Computed reaction enthalpies from bond strengths (isolated molecules, 298.15 K, bond dissociation enthalpies in kJ/mol, from a machine-learned potential, ±2 kJ/mol)

O=CC1CCC(C(=O)O)CC1 + hydrogen ([H][H]) → formic acid (O=CO) + formylcyclohexane (O=CC1CCCCC1)
Broken: C-C in O=CC1CCC(C(=O)O)CC1 385, H-H in hydrogen ([H][H]) 435
Formed: C-H in formic acid (O=CO) 412, C-H in formylcyclohexane (O=CC1CCCCC1) 415
ΔH = 820 - 827 = -7 kJ/mol